Electron affinities of radicals (computed, gas phase, 298.15 K, from a machine-learned potential, ±0.6 kcal/mol):

radical: anion | electron affinity (kcal/mol)
CCc1cccc(NC(=O)[CH]SC)c1: CCc1cccc(NC(=O)[CH-]SC)c1 | 48.4
CCc1cccc([N]C(=O)CSC)c1: CCc1cccc([N-]C(=O)CSC)c1 | 66.1